# Computed bonds broken and formed (isolated molecules, 298.15 K, bond dissociation enthalpies in kcal/mol, from a machine-learned potential, ±0.5 kcal/mol)

CS(=O)C(=O)CC=O + N → CS(=O)C(=O)CN + C=O; broken C-C in CS(=O)C(=O)CC=O 76.3, N-H in N 107.2; formed C-N in CS(=O)C(=O)CN 79.0, C-H in C=O 88.1; ΔH 183.5 - 167.1 = 16.4 kcal/mol